**Deprotonation enthalpies, calculated (gas phase, 298.15 K, from a machine-learned potential, ±2 kJ/mol)**

C=CCC=Cc1cccc(CN)c1:

ion formed               atom  deprotonation enthalpy (kJ/mol)
C=CCC=Cc1cccc(C[NH-])c1  N     1629

C=CCC=Cc1cccc(O)c1:

ion formed             atom  deprotonation enthalpy (kJ/mol)
C=CCC=Cc1cccc([O-])c1  O     1450

C=CCC=Cc1cccc(S)c1:

ion formed             atom  deprotonation enthalpy (kJ/mol)
C=CCC=Cc1cccc([S-])c1  S     1413